**Enthalpies of homolysis (calculated, isolated molecules, 298.15 K, ±0.017 eV)**

BCC(C)C

bond: radicals formed | enthalpy of homolysis (eV)
- C-B: [BH2] + [CH2]C(C)C | 4.469
- C-C: B[CH2] + isopropyl radical (C[CH]C) | 3.419
- C-C: BC[CH]C + methyl radical ([CH3]) | 3.803
- B-H: [BH]CC(C)C + hydrogen atom ([H]) | 4.509
- C-H: B[CH]C(C)C + hydrogen atom ([H]) | 3.879
- C-H: BC[C](C)C + hydrogen atom ([H]) | 4.187
- C-H: BCC([CH2])C + hydrogen atom ([H]) | 4.418

BCC(F)(F)F

- C-B: [BH2] + [CH2]C(F)(F)F | 4.662
- C-C: B[CH2] + F[C](F)F | 4.058
- C-F: BC[C](F)F + fluorine atom ([F]) | 5.543
- B-H: [BH]CC(F)(F)F + hydrogen atom ([H]) | 4.576
- C-H: B[CH]C(F)(F)F + hydrogen atom ([H]) | 4.219

BCC(F)F

- C-B: [BH2] + [CH2]C(F)F | 4.617
- C-C: B[CH2] + F[CH]F | 3.813
- C-F: BC[CH]F + fluorine atom ([F]) | 5.252
- B-H: [BH]CC(F)F + hydrogen atom ([H]) | 4.551
- C-H: B[CH]C(F)F + hydrogen atom ([H]) | 4.129
- C-H: BC[C](F)F + hydrogen atom ([H]) | 4.391

BCC(N)=O

- C-B: [BH2] + [CH2]C(N)=O | 4.371
- C-C: B[CH2] + N[C]=O | 3.438
- C-N: BC[C]=O + amino radical ([NH2]) | 4.241
- B-H: [BH]CC(N)=O + hydrogen atom ([H]) | 4.547
- C-H: B[CH]C(N)=O + hydrogen atom ([H]) | 3.938
- N-H: BCC([NH])=O + hydrogen atom ([H]) | 4.831

BCC1CC1

- C-B: [BH2] + [CH2]C1CC1 | 4.325
- C-C: B[CH2] + [CH]1CC1 | 3.862
- B-H: [BH]CC1CC1 + hydrogen atom ([H]) | 4.527
- C-H: B[CH]C1CC1 + hydrogen atom ([H]) | 3.628
- C-H: BC[C]1CC1 + hydrogen atom ([H]) | 4.551
- C-H: BCC1[CH]C1 + hydrogen atom ([H]) | 4.705

BCC1CCC1

- C-B: [BH2] + [CH2]C1CCC1 | 4.411
- C-C: B[CH2] + [CH]1CCC1 | 3.514
- B-H: [BH]CC1CCC1 + hydrogen atom ([H]) | 4.529
- C-H: B[CH]C1CCC1 + hydrogen atom ([H]) | 3.836
- C-H: BC[C]1CCC1 + hydrogen atom ([H]) | 4.217
- C-H: BCC1[CH]CC1 + hydrogen atom ([H]) | 4.352
- C-H: BCC1C[CH]C1 + hydrogen atom ([H]) | 4.338

BCCC#C

- C-B: [BH2] + C#CC[CH2] | 4.491
- C-C: B[CH2] + C#C[CH2] | 3.010
- C-C: BC[CH2] + [C]#C | 5.375
- B-H: [BH]CCC#C + hydrogen atom ([H]) | 4.518
- C-H: B[CH]CC#C + hydrogen atom ([H]) | 3.920
- C-H: BC[CH]C#C + hydrogen atom ([H]) | 3.711
- C-H: BCCC#[C] + hydrogen atom ([H]) | 5.774

BCCC#N

- C-B: [BH2] + [CH2]CC#N | 4.508
- C-C: B[CH2] + [CH2]C#N | 3.213
- C-C: BC[CH2] + [C]#N | 5.199
- B-H: [BH]CCC#N + hydrogen atom ([H]) | 4.526
- C-H: B[CH]CC#N + hydrogen atom ([H]) | 3.968
- C-H: BC[CH]C#N + hydrogen atom ([H]) | 3.939